# Isomers of C6H14N2O, computed (gas phase, 298.15 K, ±0.018 eV)

isomer	relative enthalpy (eV)
C[C@H](CC(N)=O)N(C)C	0.531
CC[C@H]1CN[C@@H](NO)C1	2.396
CC(=O)NCC(C)(C)N	0.000
CN(C)C[C@H](N)CC=O	1.521
CO[C@H]1C[C@H](N)CCN1	1.186